## Electron affinities of radicals (computed, isolated molecules, 298.15 K, machine-learned potential, ±0.5 kcal/mol)

| radical | anion | electron affinity (kcal/mol) |
| --- | --- | --- |
| [NH]CC1CCCNC1N | [NH-]CC1CCCNC1N | 26.7 |
| NCC1CCC[N]C1N | NCC1CCC[N-]C1N | 25.8 |
| [NH]C1NCCCC1CN | [NH-]C1NCCCC1CN | 31.5 |